Calculated binding of pairs of molecules (gas phase, best geometry found, against the relaxed molecules far apart, ±0.1 kcal/mol):

pair                                                interaction energy (kcal/mol)  closest contact
allene, C=C=C with fluorobenzene, Fc1ccccc1         -2.6                           H···C 2.87 Å
S/C=C/Cl with fluoroform, FC(F)F                    -3.1                           H···F 2.72 Å
C[C@@](O)(Br)C#N with hydrogen chloride, Cl         -5.7                           N···H 2.36 Å
C=C=C[S@@](C)=O with ethylene oxide, C1CO1          -7.4                           H···O 2.32 Å
NCO with dimethylamine, CNC                         -8.4                           H···N 1.92 Å
N#C[C@@H]1CO1 with 2-pyridone, O=c1cccc[nH]1        -11.1                          O···H 1.93 Å
C=NCC(C)C with uracil, O=c1cc[nH]c(=O)[nH]1         -11.5                          N···H 1.88 Å
cyanide, [C-]#N with dimethyl sulfone, CS(C)(=O)=O  -19.7                          N···H 2.41 Å

19
C=C=C and Fc1ccccc1, interaction energy -2.6 kcal/mol
C 2.0144 1.1741 -2.0716
C 2.1327 0.7499 -0.8416
C 2.2394 0.3270 0.3902
H 2.2039 0.5167 -2.9085
H 1.7163 2.1918 -2.2814
H 3.1771 0.4038 0.9228
H 1.3897 -0.1059 0.9016
F -1.3213 0.4913 -2.0235
C -1.2772 0.0266 -0.7651
C -1.5031 0.9072 0.2773
C -1.4654 0.4161 1.5780
C -1.2037 -0.9295 1.8161
C -0.9755 -1.7901 0.7468
C -1.0099 -1.3149 -0.5600
H -1.6990 1.9475 0.0653
H -1.6394 1.0891 2.4053
H -1.1765 -1.3049 2.8285
H -0.7685 -2.8352 0.9269
H -0.8340 -1.9607 -1.4071

12
S/C=C/Cl and FC(F)F, interaction energy -3.1 kcal/mol
S 1.2303 -0.5596 -1.8729
C 0.4110 -1.5537 -0.6863
C 0.4914 -1.4203 0.6361
Cl -0.3776 -2.4593 1.7014
H 1.8766 0.2260 -1.0032
H -0.2071 -2.3246 -1.1256
H 1.0877 -0.6722 1.1354
F -1.4728 2.8678 -0.1410
C -0.9130 1.7100 0.1945
F 0.3732 1.9377 0.4816
F -1.5064 1.2571 1.2944
H -0.9935 0.9910 -0.6145

12
C[C@@](O)(Br)C#N and Cl, interaction energy -5.7 kcal/mol
C 1.6413 0.4314 0.7399
C 0.3821 0.2848 -0.0802
O -0.5867 1.1114 0.4363
Br 0.7861 0.7595 -1.9670
C -0.0848 -1.1133 -0.1407
N -0.5213 -2.1845 -0.1595
H 2.4323 -0.1977 0.3430
H 1.9500 1.4725 0.7110
H 1.4209 0.1456 1.7670
H -1.4285 0.9469 -0.0104
Cl -3.3348 -0.2904 -0.9020
H -2.6565 -1.3663 -0.7372